Computed isomers (gas phase, 298.15 K, machine-learned potential, ±0.3 kcal/mol):

C13H18F3N2O2PS2:

isomer: enthalpy above the lowest of these (kcal/mol)
CP(C)[C@@H]1[C@@H](CC(=O)c2ncsn2)CSCC[C@@H]1OC(F)(F)F: 0.0
CP(C)[C@@H]1[C@H](CC(=O)c2ncsn2)CSCC[C@@H]1OC(F)(F)F: 1.8
CP(C)[C@@H]1[C@@H](CC(=O)c2ncsn2)CSCC[C@H]1OC(F)(F)F: 3.5
CP(C)[C@@H]1[C@H](CC(=O)c2ncsn2)CSCC[C@H]1OC(F)(F)F: 4.4

C13H19N3O6S2:

O=C(N[C@@H]1CO[C@H]2CCOC[C@@H]2C1)c1csnc1S(=O)(=O)NCO: 0.0
O=C(N[C@@H]1CO[C@@H]2CCOC[C@@H]2C1)c1csnc1S(=O)(=O)NCO: 0.1
O=C(N[C@@H]1CO[C@@H]2CCOC[C@H]2C1)c1csnc1S(=O)(=O)NCO: 0.7
O=C(N[C@@H]1CO[C@H]2CCOC[C@H]2C1)c1csnc1S(=O)(=O)NCO: 5.2